Bonds broken and formed, computed (isolated molecules, 298.15 K, bond dissociation enthalpies in kJ/mol, machine-learned potential, ±3 kJ/mol):

Sc1ncc(Cc2ccccc2)cn1 + hydrogen ([H][H]) -> Sc1ncccn1 + toluene (Cc1ccccc1)
Broken: C-C in Sc1ncc(Cc2ccccc2)cn1 389.9, H-H in hydrogen ([H][H]) 435.4
Formed: C-H in Sc1ncccn1 482.1, C-H in toluene (Cc1ccccc1) 374.7
ΔH = 825.3 - 856.8 = -31.5 kJ/mol

c1ccc(-c2ncc(C3CC3)cn2)cc1 + chlorine (ClCl) -> ClC1(c2cnc(-c3ccccc3)nc2)CC1 + hydrogen chloride (Cl)
Broken: C-H in c1ccc(-c2ncc(C3CC3)cn2)cc1 405.7, Cl-Cl in chlorine (ClCl) 242.0
Formed: C-Cl in ClC1(c2cnc(-c3ccccc3)nc2)CC1 332.3, H-Cl in hydrogen chloride (Cl) 431.1
ΔH = 647.7 - 763.4 = -115.7 kJ/mol